# Reaction energies, calculated (isolated molecules, 298.15 K, ±2 kJ/mol)

| reaction | type | ΔH (kJ/mol) |
| --- | --- | --- |
| C=CC1CC1C1CC1 + BrBr ⇌ BrCC(Br)C1CC1C1CC1 | addition of bromine to the C=C bond | -127 |
| C=CC1CC1C1CC1 + O ⇌ CC(O)C1CC1C1CC1 | addition of water to the C=C bond | -54 |
| C=CC1CC1C1CC1 + C=CC=C ⇌ C1=CCC(C2CC2C2CC2)CC1 | Diels-Alder reaction with 1,3-butadiene | -168 |
| C=CC1CC1C1CC1 + C ⇌ C=C + CC1CC1C1CC1 | exchange of groups with methane | 23 |